# Calculated deprotonation enthalpies (gas phase, 298.15 K, ±2 kJ/mol)

## CC(CCc1ccccc1)CC(=O)O

ion formed: atom; deprotonation enthalpy (kJ/mol)
- CC(CCc1ccccc1)CC(=O)[O-]: O; 1426.7
- CC([CH-]C(=O)O)CCc1ccccc1: C; 1518.2

## CC(CCc1ccccc1)CS(C)(=O)=O

- [CH2-]S(=O)(=O)CC(C)CCc1ccccc1: C; 1522.1
- CC([CH-]S(C)(=O)=O)CCc1ccccc1: C; 1524.3